## Computed binding of pairs of molecules (isolated molecules, best geometry found, against the relaxed molecules far apart, ±0.1 kcal/mol)

pair: energy gained on contact (kcal/mol), closest contact
- CC(=O)[O-] with O=c1cc[nH]c(=O)[nH]1: 37.2, O···H 1.58 Å
- ClCC/C=C/Br with COC: 4.9, H···O 2.50 Å
- NO with CP: 4.8, H···P 2.46 Å

19
CC(=O)[O-] and O=c1cc[nH]c(=O)[nH]1, energy gained on contact 37.2 kcal/mol
C 3.8222 1.3690 0.1094
C 2.3860 0.8599 0.2239
O 1.8573 0.4952 -0.8685
O 1.8535 0.8520 1.3517
H 3.8237 2.2952 -0.4657
H 4.2498 1.5509 1.0921
H 4.4264 0.6465 -0.4378
O -4.3241 -1.4112 0.6662
C -3.1844 -1.0586 0.3848
C -2.1755 -0.5798 1.2936
C -0.9585 -0.2291 0.8102
N -0.6276 -0.3072 -0.5066
C -1.5103 -0.7478 -1.4502
O -1.2743 -0.8406 -2.6417
N -2.7533 -1.0992 -0.9382
H -2.4126 -0.5078 2.3411
H -0.1414 0.1438 1.4197
H 0.3633 -0.0037 -0.7666
H -3.4202 -1.4274 -1.6174

21
ClCC/C=C/Br and COC, energy gained on contact 4.9 kcal/mol
Cl 1.7369 0.7938 2.7272
C 0.3649 1.1798 1.6446
C -0.6314 0.0358 1.6056
C -1.7137 0.3422 0.6164
C -2.9882 0.4734 0.9634
Br -4.3435 0.8707 -0.2852
H -0.0886 2.0894 2.0274
H 0.7810 1.3627 0.6585
H -1.0476 -0.1286 2.5995
H -0.1086 -0.8715 1.3011
H -1.4123 0.4710 -0.4154
H -3.3578 0.3590 1.9710
C 2.2420 -0.7955 -0.8834
O 0.9537 -0.3083 -1.1918
C 0.5548 -0.7038 -2.4845
H 2.4892 -0.4611 0.1207
H 2.2637 -1.8890 -0.9151
H 2.9852 -0.4100 -1.5875
H -0.4437 -0.3104 -2.6556
H 0.5309 -1.7940 -2.5719
H 1.2330 -0.3055 -3.2449

12
NO and CP, energy gained on contact 4.8 kcal/mol
N 0.3408 -1.8106 0.9850
O -1.0406 -1.7342 1.3692
H 0.8422 -1.7215 1.8622
H 0.4642 -2.7751 0.6974
H -1.3662 -1.0273 0.7965
C 0.6642 1.5134 -0.3813
P -0.8895 0.6820 -0.9131
H 1.3414 0.7426 -0.0211
H 1.1409 2.0815 -1.1747
H 0.4366 2.1795 0.4489
H -1.5102 1.7716 -1.5603
H -0.4238 0.0981 -2.1086